## Geometry (calculated, gas phase, Å, at the energy minimum)

### COC[C@H]1O[C@H]1S(C)(=O)=O, C5H10O4S

Rotational constants (GHz): 2.509, 0.622, 0.578

20
COC[C@H]1O[C@H]1S(C)(=O)=O C5H10O4S
C 0.259 -1.562 2.932
H -0.234 0.764 -4.461
H -1.898 1.168 -0.459
C 0.324 0.660 -3.536
C -0.894 0.247 1.224
H 0.702 1.399 -1.058
S 0.674 -0.145 1.969
O 1.609 -0.550 0.964
H -0.493 -1.288 3.666
H 0.888 -0.276 -3.555
H -1.566 0.694 1.949
C 0.034 0.547 -1.231
O -1.450 -0.728 0.362
C -1.056 0.533 -0.203
O -0.610 0.668 -2.480
H 1.178 -1.869 3.424
H -0.098 -2.339 2.262
H 0.627 -0.367 -1.172
O 0.974 0.950 2.843
H 1.029 1.492 -3.443

### COC[C@H]1O[C@@H]1S(C)(=O)=O, C5H10O4S

Rotational constants (GHz): 2.713, 0.575, 0.563

20
COC[C@H]1O[C@@H]1S(C)(=O)=O C5H10O4S
H -2.426 -0.596 -0.688
O 0.957 2.466 -1.600
H 0.950 -0.751 -0.087
H -1.612 -3.392 1.451
C -2.161 -2.514 1.127
H -2.500 0.008 0.978
C 3.021 1.617 -0.281
O 2.062 0.371 -2.367
H -1.135 1.490 -0.677
H 2.665 2.163 0.587
S 1.640 1.241 -1.310
O -1.213 -1.574 0.670
H -2.853 -2.796 0.329
C -0.793 0.628 -0.116
C 0.618 0.269 -0.230
H 3.516 0.691 -0.000
O 0.144 0.957 0.916
C -1.830 -0.401 0.212
H 3.683 2.235 -0.883
H -2.734 -2.114 1.968